Computed electron affinities of radicals (isolated molecules, 298.15 K, machine-learned potential, ±1.9 kJ/mol)

{"radical": "[O]Cc1nc(F)c[nH]1", "anion": "[O-]Cc1nc(F)c[nH]1", "electron_affinity_kj_per_mol": 263}
{"radical": "OCC1=NC(F)=C[N]1", "anion": "OCc1nc(F)c[n-]1", "electron_affinity_kj_per_mol": 282}
{"radical": "[O]Cc1nc(S)c[nH]1", "anion": "[O-]Cc1nc(S)c[nH]1", "electron_affinity_kj_per_mol": 264}
{"radical": "OCc1nc([S])c[nH]1", "anion": "OCc1nc([S-])c[nH]1", "electron_affinity_kj_per_mol": 201}
{"radical": "OCC1=NC(S)=C[N]1", "anion": "OCc1nc(S)c[n-]1", "electron_affinity_kj_per_mol": 273}
{"radical": "[O]Cc1ncc[nH]1", "anion": "[O-]Cc1ncc[nH]1", "electron_affinity_kj_per_mol": 242}
{"radical": "OCC1=NC=C[N]1", "anion": "OCc1ncc[n-]1", "electron_affinity_kj_per_mol": 273}
{"radical": "[O]c1c[nH]c(C(F)(F)F)n1", "anion": "[O-]c1c[nH]c(C(F)(F)F)n1", "electron_affinity_kj_per_mol": 215}
{"radical": "OC1=C[N]C(C(F)(F)F)=N1", "anion": "Oc1c[n-]c(C(F)(F)F)n1", "electron_affinity_kj_per_mol": 289}